Computed bond strengths (isolated molecules, 298.15 K, some bonds left out, machine-learned potential, ±0.02 eV):

**Cc1ccc(C(C)(N)O)cc1**

bond: radicals formed | bond dissociation enthalpy (eV)
C-C: [CH3] (methyl radical) + CC(N)(O)c1cc[c]cc1 | 4.481
C-C: Cc1cc[c]cc1 + C[C](N)O | 4.275
C-C: Cc1ccc([C](N)O)cc1 + [CH3] (methyl radical) | 3.268
C-N: C[C](O)c1ccc(C)cc1 + [NH2] (amino radical) | 3.364
C-O: C[C](N)c1ccc(C)cc1 + [OH] (hydroxyl radical) | 3.654
C-H: [CH2]c1ccc(C(C)(N)O)cc1 + [H] (hydrogen atom) | 3.878
C-H: Cc1[c]cc(C(C)(N)O)cc1 + [H] (hydrogen atom) | 4.870
C-H: Cc1c[c]c(C(C)(N)O)cc1 + [H] (hydrogen atom) | 4.888
C-H: [CH2]C(N)(O)c1ccc(C)cc1 + [H] (hydrogen atom) | 4.468
N-H: Cc1ccc(C(C)([NH])O)cc1 + [H] (hydrogen atom) | 4.464
O-H: Cc1ccc(C(C)(N)[O])cc1 + [H] (hydrogen atom) | 4.574

**Cc1ccc(C(N)(O)CC(C)C)cc1**

C-C: [CH3] (methyl radical) + CC(C)CC(N)(O)c1cc[c]cc1 | 4.484
C-C: Cc1cc[c]cc1 + CC(C)C[C](N)O | 4.236
C-N: Cc1ccc([C](O)CC(C)C)cc1 + [NH2] (amino radical) | 3.280
C-O: Cc1ccc([C](N)CC(C)C)cc1 + [OH] (hydroxyl radical) | 3.559
C-C: Cc1ccc([C](N)O)cc1 + [CH2]C(C)C | 3.186
C-C: [CH2]C(N)(O)c1ccc(C)cc1 + C[CH]C (isopropyl radical) | 3.800
C-C: C[CH]CC(N)(O)c1ccc(C)cc1 + [CH3] (methyl radical) | 3.753
C-H: [CH2]c1ccc(C(N)(O)CC(C)C)cc1 + [H] (hydrogen atom) | 3.877
C-H: Cc1[c]cc(C(N)(O)CC(C)C)cc1 + [H] (hydrogen atom) | 4.873
C-H: Cc1c[c]c(C(N)(O)CC(C)C)cc1 + [H] (hydrogen atom) | 4.863
N-H: Cc1ccc(C([NH])(O)CC(C)C)cc1 + [H] (hydrogen atom) | 4.426
O-H: Cc1ccc(C(N)([O])CC(C)C)cc1 + [H] (hydrogen atom) | 4.500
C-H: Cc1ccc(C(N)(O)[CH]C(C)C)cc1 + [H] (hydrogen atom) | 4.278
C-H: C[C](C)CC(N)(O)c1ccc(C)cc1 + [H] (hydrogen atom) | 4.136
C-H: [CH2]C(C)CC(N)(O)c1ccc(C)cc1 + [H] (hydrogen atom) | 4.393

**Cc1ccc(C(N)(O)CC(N)=O)cc1**

C-C: [CH3] (methyl radical) + NC(=O)CC(N)(O)c1cc[c]cc1 | 4.476
C-C: Cc1cc[c]cc1 + N[C](O)CC(N)=O | 4.297
C-N: Cc1ccc([C](O)CC(N)=O)cc1 + [NH2] (amino radical) | 3.371
C-O: Cc1ccc([C](N)CC(N)=O)cc1 + [OH] (hydroxyl radical) | 3.735
C-C: Cc1ccc([C](N)O)cc1 + [CH2]C(N)=O | 3.270
C-C: [CH2]C(N)(O)c1ccc(C)cc1 + N[C]=O | 4.001
C-N: Cc1ccc(C(N)(O)C[C]=O)cc1 + [NH2] (amino radical) | 4.389
C-H: [CH2]c1ccc(C(N)(O)CC(N)=O)cc1 + [H] (hydrogen atom) | 3.876
C-H: Cc1c[c]c(C(N)(O)CC(N)=O)cc1 + [H] (hydrogen atom) | 4.881
N-H: Cc1ccc(C([NH])(O)CC(N)=O)cc1 + [H] (hydrogen atom) | 4.457
O-H: Cc1ccc(C(N)([O])CC(N)=O)cc1 + [H] (hydrogen atom) | 4.724
C-H: Cc1ccc(C(N)(O)[CH]C(N)=O)cc1 + [H] (hydrogen atom) | 4.223
N-H: Cc1ccc(C(N)(O)CC([NH])=O)cc1 + [H] (hydrogen atom) | 5.010

**Cc1ccc(CC(N)(O)[SiH3])cc1**

C-C: [CH3] (methyl radical) + NC(O)([SiH3])Cc1cc[c]cc1 | 4.473
C-C: Cc1cc[c]cc1 + [CH2]C(N)(O)[SiH3] | 4.457
C-C: [CH2]c1ccc(C)cc1 + N[C](O)[SiH3] | 2.951
C-N: Cc1ccc(C[C](O)[SiH3])cc1 + [NH2] (amino radical) | 3.529
C-O: Cc1ccc(C[C](N)[SiH3])cc1 + [OH] (hydroxyl radical) | 3.727
C-Si: Cc1ccc(C[C](N)O)cc1 + [SiH3] | 3.265
C-H: [CH2]c1ccc(CC(N)(O)[SiH3])cc1 + [H] (hydrogen atom) | 3.882
C-H: Cc1[c]cc(CC(N)(O)[SiH3])cc1 + [H] (hydrogen atom) | 4.878
C-H: Cc1c[c]c(CC(N)(O)[SiH3])cc1 + [H] (hydrogen atom) | 4.863
C-H: Cc1ccc([CH]C(N)(O)[SiH3])cc1 + [H] (hydrogen atom) | 3.920
N-H: Cc1ccc(CC([NH])(O)[SiH3])cc1 + [H] (hydrogen atom) | 4.228
Si-H: Cc1ccc(CC(N)(O)[SiH2])cc1 + [H] (hydrogen atom) | 3.999

**N#CC(N)(O)CC(F)(F)F**

C-C: [C]#N + N[C](O)CC(F)(F)F | 4.640
C-N: N#C[C](O)CC(F)(F)F + [NH2] (amino radical) | 3.332
C-O: N#C[C](N)CC(F)(F)F + [OH] (hydroxyl radical) | 3.429
C-C: N#C[C](N)O + [CH2]C(F)(F)F | 3.285
C-C: [CH2]C(N)(O)C#N + F[C](F)F | 4.280
C-F: N#CC(N)(O)C[C](F)F + [F] (fluorine atom) | 5.446
N-H: N#CC([NH])(O)CC(F)(F)F + [H] (hydrogen atom) | 4.558
O-H: N#CC(N)([O])CC(F)(F)F + [H] (hydrogen atom) | 4.661
C-H: N#CC(N)(O)[CH]C(F)(F)F + [H] (hydrogen atom) | 4.509

**N#CCC(N)(O)Br**

C-C: [CH2]C#N + N[C](O)Br | 3.319
C-N: N#CC[C](O)Br + [NH2] (amino radical) | 3.941
C-O: N#CC[C](N)Br + [OH] (hydroxyl radical) | 4.152
C-Br: N#CC[C](N)O + [Br] (bromine atom) | 2.919
C-H: N#C[CH]C(N)(O)Br + [H] (hydrogen atom) | 4.098

**N#CCC(N)(O)C1CO1**

C-C: [C]#N + [CH2]C(N)(O)C1CO1 | 5.283
C-C: [CH2]C#N + N[C](O)C1CO1 | 3.429
C-N: N#CC[C](O)C1CO1 + [NH2] (amino radical) | 3.803
C-O: N#CC[C](N)C1CO1 + [OH] (hydroxyl radical) | 4.055
C-C: N#CC[C](N)O + [CH]1CO1 | 4.078
C-H: N#C[CH]C(N)(O)C1CO1 + [H] (hydrogen atom) | 4.144
N-H: N#CCC([NH])(O)C1CO1 + [H] (hydrogen atom) | 4.530
O-H: N#CCC(N)([O])C1CO1 + [H] (hydrogen atom) | 4.697
C-H: N#CCC(N)(O)[C]1CO1 + [H] (hydrogen atom) | 4.568
C-H: N#CCC(N)(O)C1[CH]O1 + [H] (hydrogen atom) | 4.580

**N#CCC(N)(O)CC(=O)O**

C-C: [C]#N + [CH2]C(N)(O)CC(=O)O | 5.289
C-C: [CH2]C#N + N[C](O)CC(=O)O | 3.412
C-N: N#CC[C](O)CC(=O)O + [NH2] (amino radical) | 3.827
C-O: N#CC[C](N)CC(=O)O + [OH] (hydroxyl radical) | 4.139
C-C: N#CC[C](N)O + [CH2]C(=O)O | 3.657
C-C: [CH2]C(N)(O)CC#N + O=[C]O | 4.135
C-O: N#CCC(N)(O)C[C]=O + [OH] (hydroxyl radical) | 4.823
C-H: N#C[CH]C(N)(O)CC(=O)O + [H] (hydrogen atom) | 4.142
N-H: N#CCC([NH])(O)CC(=O)O + [H] (hydrogen atom) | 4.526
O-H: N#CCC(N)([O])CC(=O)O + [H] (hydrogen atom) | 4.675
C-H: N#CCC(N)(O)[CH]C(=O)O + [H] (hydrogen atom) | 4.244
O-H: N#CCC(N)(O)CC([O])=O + [H] (hydrogen atom) | 4.876